Reaction enthalpies from bond strengths (computed, gas phase, 298.15 K, bond dissociation enthalpies in kJ/mol, from a machine-learned potential, ±2 kJ/mol)

Cc1ncc[nH]1 + CCl -> C + Cc1nc(Cl)c[nH]1: ΔH -16.0 kJ/mol
  broken: H-C in Cc1ncc[nH]1 491.7, C-Cl in CCl 349.7
  formed: H-C in C 438.0, C-Cl in Cc1nc(Cl)c[nH]1 419.4

Fc1c[nH]c(S)n1 + CCl -> CS + Fc1c[nH]c(Cl)n1: ΔH 8.8 kJ/mol
  broken: S-C in Fc1c[nH]c(S)n1 385.1, C-Cl in CCl 349.7
  formed: S-C in CS 311.1, C-Cl in Fc1c[nH]c(Cl)n1 414.9

Fc1nc(Cl)c[nH]1 + N -> NCl + Fc1ncc[nH]1: ΔH 115.2 kJ/mol
  broken: Cl-C in Fc1nc(Cl)c[nH]1 418.5, N-H in N 448.6
  formed: Cl-N in NCl 256.4, C-H in Fc1ncc[nH]1 495.5

N#Cc1c[nH]c(S)n1 + Cl -> N#Cc1c[nH]c(Cl)n1 + S: ΔH 23.3 kJ/mol
  broken: C-S in N#Cc1c[nH]c(S)n1 386.3, Cl-H in Cl 431.1
  formed: C-Cl in N#Cc1c[nH]c(Cl)n1 413.6, S-H in S 380.5